Electron affinities of radicals (calculated, isolated molecules, 298.15 K, ±0.5 kcal/mol)

| radical | anion | electron affinity (kcal/mol) |
| --- | --- | --- |
| COC(=O)N1CCC(C[NH])C1 | COC(=O)N1CCC(C[NH-])C1 | 25.0 |
| [CH2]C(=O)NC1CCC(C(C)C)C1 | [CH2-]C(=O)NC1CCC(C(C)C)C1 | 36.3 |
| CC(=O)[N]C1CCC(C(C)C)C1 | CC(=O)[N-]C1CCC(C(C)C)C1 | 62.3 |
| [C]#Cc1cnc(Br)cn1 | [C-]#Cc1cnc(Br)cn1 | 88.9 |